Heats of reaction, calculated (gas phase, 298.15 K, ±2 to 5 kJ/mol)

| reaction | type | reaction enthalpy (kJ/mol) | Gibbs energy of reaction (kJ/mol) |
| --- | --- | --- | --- |
| Nc1ccc2c(-c3ccccc3)c[nH]c2c1 + 2 water (O) -> O=[N+]([O-])c1ccc2c(-c3ccccc3)c[nH]c2c1 + 3 hydrogen ([H][H]) | reverse of the reduction of the nitro group with hydrogen | 447 | 434 |
| OB(O)[SiH2]OCCl + hydrogen chloride (Cl) -> CO[SiH2]B(O)O + chlorine (ClCl) | reverse of the chlorination of a saturated carbon | 130 | 126 |
| COC(O)c1nnc(Br)s1 -> O=Cc1nnc(Br)s1 + methanol (CO) | reverse of the addition of methanol to the carbonyl group | 47 | -5 |
| BrCCC1CCOO1 -> C=CC1CCOO1 + hydrogen bromide (Br) | reverse of the addition of hydrogen bromide to the C=C bond | 74 | 29 |
| CP(C)N1C=CC(Cl)CC1 -> CP(C)N1C=CC=CC1 + hydrogen chloride (Cl) | reverse of the addition of hydrogen chloride to the C=C bond | 63 | 17 |
| methanol (CO) + N#CCNC(=O)NC(=O)O -> COC(=O)NC(=O)NCC#N + water (O) | reverse of the hydrolysis of the C(=O)-O bond | -21 | -17 |
| COc1ccc(CO)cc1 + O=S(=O)(O)O -> COc1ccc(COS(=O)(=O)O)cc1 + water (O) | reverse of the hydrolysis of the sulfonate or sulfate | -29 | -19 |
| C#Cc1c[nH]c2cc(CC)c([N+](=O)[O-])cc12 + water (O) -> C#Cc1c[nH]c2cc(CC)ccc12 + nitric acid (O[N+](=O)[O-]) | reverse of the nitration of the aromatic ring with nitric acid | 120 | 112 |
| COC1CC2CCCCCC2N1Cc1c(O)n[nH]c1P(C)CCl + hydrogen chloride (Cl) -> COC1CC2CCCCCC2N1Cc1c(O)n[nH]c1P(C)C + chlorine (ClCl) | reverse of the chlorination of a saturated carbon | 106 | 104 |
| CN(C)c1cccc(-c2ccc(C#N)c(Cl)c2)c1 + hydrogen chloride (Cl) -> CN(C)c1cccc(-c2ccc(C#N)cc2)c1 + chlorine (ClCl) | reverse of the chlorination of the aromatic ring | 115 | 112 |
| CCC(N)=O + CP(C)CNC=O -> CP(C)CNC(=O)CC(N)=O + methane (C) | reverse of the exchange of groups with methane | -47 | -32 |
| CC(=O)OC1CCCCN1 + carbon dioxide (O=C=O) -> CC(=O)OC1CCCC(C(=O)O)N1 | reverse of the loss of carbon dioxide | 28 | 74 |